Electron affinities of radicals, calculated (gas phase, 298.15 K, ±0.5 kcal/mol):

radical	anion	electron affinity (kcal/mol)
[C]#CCSCC(C)(C)C	[C-]#CCSCC(C)(C)C	76.8
[C]#CCSCC(C)=O	[C-]#CCSCC(C)=O	82.4
C#CCS[CH]C(C)=O	C#CCS[CH-]C(C)=O	47.7
C#CCSCC([CH2])=O	C#CCSCC([CH2-])=O	50.9
[C]#CCSCC(F)(F)F	[C-]#CCSCC(F)(F)F	81.4
[C]#CCSCC1CC1	[C-]#CCSCC1CC1	75.9
[C]#CCSCCC	[C-]#CCSCCC	75.3
[C]#CCSCCN	[C-]#CCSCCN	77.9
C#CCSCC[NH]	C#CCSCC[NH-]	28.1